# Calculated geometry (isolated molecules, Å, at the energy minimum)

45
C17H25N3
C 1.3532 -0.8908 0.5065
H -2.2077 -2.2192 1.7570
H 3.1239 -1.5706 -2.1400
C -1.1718 -1.9601 1.5484
C -1.9041 -0.5937 -0.3134
H 3.0548 -2.9454 -1.0620
C -2.8038 2.8374 -1.4618
C 3.6475 -1.0867 -0.0704
H 4.5438 -0.6208 -0.4777
C 1.7353 1.4542 2.2087
H 1.4722 -1.6506 1.2902
H -0.4188 1.3461 2.4215
H -4.2151 2.1029 -3.0005
H 0.4403 -0.0746 2.9922
H 1.6624 2.2856 1.5007
H 0.7313 -2.4692 -0.8917
C -1.7378 2.0263 -0.7014
H -2.4449 3.8190 -1.7634
H 3.0781 -0.2019 2.5691
H -2.5228 2.0894 -3.4911
H -2.4970 -2.6822 -0.4227
H -0.7042 -2.7943 1.0140
H 2.5100 0.7162 -0.2742
H -1.7037 2.2538 0.3645
H 3.9622 -1.7476 0.7409
N -1.1200 -0.7064 0.8214
C 2.6449 -0.0765 0.4755
C 0.4162 0.6793 2.2006
C -3.0065 0.5638 -2.0784
C 0.1678 -0.0029 0.8546
H -0.6602 -1.8364 2.4995
N -3.6102 -0.5122 -2.5619
C 2.8486 -1.8791 -1.1329
H -3.6702 2.9780 -0.8146
H 3.8380 1.1732 1.7784
N -3.3924 -1.6645 -1.9212
C 1.3532 -1.5754 -0.8577
C -3.2000 1.9437 -2.6456
H 1.8946 1.8950 3.1933
C -2.1494 0.6030 -0.9780
H 0.1196 0.7701 0.0893
H 0.9577 -0.8848 -1.6065
C -2.5946 -1.7005 -0.8620
H -0.7447 2.2323 -1.1120
C 2.9244 0.5768 1.8147

Structure: CN(c1cnnc2c1CCC2)[C@H]1CCC[C@H]2CCC[C@@H]21